**Pyramid cut from silicon, H56Si54, heated, 1.5 ps at each temperature, calculated**

| temperature (K) | bonds left from before heating | pieces | outcome |
| --- | --- | --- | --- |
| 300 | 100% | 1 | holds its shape |
| 700 | 100% | 1 | holds its shape |
| 1100 | 100% | 1 | holds its shape |
| 1600 | 100% | 1 | holds its shape |
| 2200 | 100% | 1 | holds its shape |

**Spiral cut from silver chloride, Ag15Cl15**

Root-mean-square spreads of the atoms along three axes (Å): as cut 4.6 × 4.3 × 3.0, relaxed 3.0 × 2.3 × 2.0

Energy released: 18.1 eV, ±2%

**Starfish cut from lithium fluoride, Li17F17**

Root-mean-square spreads of the atoms along three axes (Å): as cut 3.2 × 2.5 × 1.1, relaxed 2.6 × 1.8 × 1.3

Energy released: 23.0 eV, ±2%

As cut (Å):
Li -5.87 0.01 -1.95
F -5.86 -0.02 0.03
F -3.98 -0.02 -1.93
Li -3.89 -0.03 -0.00
Li -1.96 -5.88 0.01
F -1.96 -3.92 -0.03
Li -1.90 0.00 -1.92
F -1.96 -0.01 -0.00
Li -1.92 5.87 0.02
F 0.03 -3.94 -1.96
Li 0.01 -3.91 0.01
Li -0.03 -1.97 -1.99
F -0.00 -1.98 -0.01
F 0.05 0.04 -1.96
Li 0.04 -0.05 -0.02
F -0.01 -0.03 1.97
Li -0.01 1.91 -1.98
F -0.04 1.94 0.01
F 0.03 3.91 -1.98
Li -0.02 3.94 0.02
F 0.00 5.87 0.02
F 1.96 -1.95 -1.97
Li 1.97 -1.98 0.00
Li 1.94 -0.04 -1.96
F 1.93 -0.02 0.02
F 1.97 2.02 -1.96
Li 1.95 1.95 -0.00
Li 3.89 -1.96 -1.97
F 3.96 -1.95 -0.00
Li 3.90 1.95 -1.96
F 3.91 1.97 -0.01
Li 3.92 3.91 -0.01
Li 5.84 3.92 -1.93
F 5.89 3.91 0.01

Relaxed (Å):
Li (-4.65, -0.45, -0.64); F (-4.42, -0.20, 0.99); F (-3.48, -1.36, -1.54); Li (-2.89, -0.95, 1.25); Li (-2.81, -2.89, -0.79); F (-2.49, -2.71, 0.95); Li (-1.70, -0.86, -1.49); F (-1.37, -0.40, 0.34); Li (0.96, 3.58, -3.20); F (-1.10, -2.66, -1.36); Li (-0.81, -2.23, 0.45); Li (0.59, -2.04, -1.70); F (0.94, -1.79, 0.17); F (-0.11, -0.19, -2.12); Li (0.38, 0.16, 0.08); F (1.88, 0.52, 1.29); Li (-0.16, 1.67, -2.23); F (0.65, 1.89, -0.58); F (-0.59, 3.44, -2.35); Li (0.29, 3.74, -0.77); F (2.03, 4.07, -1.83); F (2.12, -1.77, -2.58); Li (2.33, -1.23, 1.14); Li (1.70, 0.02, -2.87); F (3.08, 0.51, -1.67); F (1.38, 1.82, -3.29); Li (3.48, 0.72, 0.14); Li (3.40, -1.26, -1.46); F (3.85, -1.11, 0.27); Li (2.42, 2.20, -1.66); F (3.31, 2.56, 0.08); Li (2.69, 4.24, -0.16); Li (1.64, 2.33, 0.97); F (1.19, 4.11, 0.79)